Conformers of O=C1CC[C@@H](Cl)C[C@H]1F (calculated, isolated molecules, atoms numbered as in the SMILES, hydrogens last, machine-learned potential, ±0.1 kcal/mol):

| conformer | shape | ΔE (kcal/mol) |
| --- | --- | --- |
| 1 | differs in other angles | 0.00 |
| 2 | differs in other angles | 1.27 |
| 3 | differs in other angles | 4.03 |